Electron affinities of radicals (calculated, gas phase, 298.15 K, ±0.02 eV):

{"radical": "N#C[CH]C(CC=O)Cc1ccccc1", "anion": "N#C[CH-]C(CC=O)Cc1ccccc1", "electron_affinity_ev": 1.795}
{"radical": "N#CCC([CH]C=O)Cc1ccccc1", "anion": "N#CCC([CH-]C=O)Cc1ccccc1", "electron_affinity_ev": 2.477}
{"radical": "N#C[CH]C([SiH3])CC=O", "anion": "N#C[CH-]C([SiH3])CC=O", "electron_affinity_ev": 1.772}
{"radical": "N#CCC([SiH3])[CH]C=O", "anion": "N#CCC([SiH3])[CH-]C=O", "electron_affinity_ev": 2.423}